Distorted molecules, computed positions (pm) and forces (nN, ±0.014). Atoms in the order of the SMILES, hydrogens last

**C=C(C)[C@H]1COO1**

Energy above the relaxed shape: 135 zJ

Positions:
C1 40.5 -184.3 76.4
C2 13.2 -76.0 2.1
C3 90.3 -43.2 -120.1
C4 -80.0 22.6 41.9
C5 -46.6 173.5 51.4
O6 -160.5 207.6 -22.7
O7 -179.9 52.7 -60.0
H8 108.3 -258.1 45.4
H9 -14.0 -210.4 165.9
H10 22.7 -18.4 -204.7
H11 169.2 50.5 -108.2
H12 161.4 -129.7 -145.3
H13 -131.9 -2.2 141.8
H14 50.9 206.6 4.1
H15 -52.1 216.9 145.2

Forces:
C1 -1.876 0.710 0.268
C2 3.336 -1.803 -0.282
C3 4.922 1.041 -1.946
C4 -3.920 3.667 4.970
C5 3.258 -1.890 -2.713
O6 -1.891 -2.123 -2.033
O7 0.361 2.586 0.523
H8 1.639 -0.988 -0.771
H9 -0.296 0.518 0.128
H10 1.002 -0.339 0.755
H11 -3.557 -3.394 -0.084
H12 -2.001 1.874 0.105
H13 0.852 -0.120 -2.421
H14 -1.722 -0.734 0.263
H15 -0.108 0.991 3.235

**O=[N+]([O-])c1ccc(CSCc2cccs2)cc1**

Energy above the relaxed shape: 62 zJ

Positions:
O1 456.0 -7.0 265.6
N2 344.1 -54.2 272.2
O3 315.0 -152.3 338.0
C4 232.8 11.6 197.7
C5 261.2 122.7 122.7
C6 162.5 179.0 51.6
C7 33.4 131.3 56.1
C8 -75.1 193.6 -24.9
S9 -49.6 200.7 -198.8
C10 -29.2 23.0 -236.2
C11 -148.6 -61.8 -199.1
C12 -147.3 -176.6 -128.3
C13 -276.2 -230.6 -105.6
C14 -374.6 -157.0 -168.1
S15 -308.3 -14.2 -241.3
C16 4.6 17.7 131.3
C17 108.3 -41.4 204.5
H18 363.6 164.4 118.9
H19 183.3 269.5 -12.0
H20 -173.5 145.9 -8.4
H21 -87.8 296.5 2.7
H22 -9.6 16.3 -341.2
H23 60.0 -17.7 -182.1
H24 -55.1 -218.6 -90.0
H25 -299.8 -319.7 -57.7
H26 -479.6 -170.7 -166.6
H27 -92.9 -24.6 132.3
H28 87.2 -134.2 264.1

Forces:
O1 0.223 0.547 -0.454
N2 -0.914 0.123 0.099
O3 -0.206 -0.541 0.231
C4 2.411 -0.662 1.068
C5 4.181 0.508 0.599
C6 -0.935 4.191 -2.889
C7 -1.714 -1.463 -0.268
C8 -1.761 -0.441 0.891
S9 0.803 -0.589 -1.976
C10 0.220 -0.743 1.969
C11 0.607 1.939 -0.663
C12 0.577 -0.954 1.100
C13 -1.051 2.091 -2.431
C14 2.053 0.959 0.573
S15 -0.364 -0.885 0.082
C16 2.060 0.662 0.291
C17 -2.990 -3.056 1.097
H18 -1.239 -0.789 0.230
H19 -0.326 -1.752 1.160
H20 0.861 0.007 0.320
H21 -0.074 1.033 0.323
H22 0.239 0.226 -1.055
H23 -1.057 0.647 -0.669
H24 -0.170 -0.080 -0.050
H25 -0.168 -2.219 1.453
H26 -1.023 -0.311 -0.028
H27 -0.971 -0.321 0.041
H28 0.729 1.874 -1.041

**COc1ccc([C@H]2NC(=O)[C@@H]2C(N)=O)cc1**

Energy above the relaxed shape: 1190 zJ

Positions:
C1 352.8 -243.9 253.8
O2 310.2 -108.1 253.4
C3 199.8 -73.1 193.5
C4 149.2 64.0 201.9
C5 27.9 114.4 135.5
C6 -43.7 8.6 43.2
C7 -158.4 47.5 -40.4
N8 -220.1 163.0 4.8
C9 -221.6 233.1 -111.3
O10 -281.1 327.9 -162.6
C11 -136.7 117.5 -173.2
C12 -174.8 46.6 -298.7
N13 -219.2 140.8 -390.1
O14 -169.7 -71.2 -306.0
C15 3.7 -133.1 30.3
C16 133.9 -191.5 103.3
H17 445.0 -246.8 314.5
H18 375.6 -283.9 156.7
H19 268.7 -309.9 296.3
H20 221.9 125.4 247.6
H21 20.1 202.8 118.0
H22 -218.5 -40.2 -41.1
H23 -276.5 169.4 94.3
H24 -19.2 139.5 -211.9
H25 -276.8 98.5 -468.9
H26 -243.8 211.7 -340.6
H27 -54.0 -210.3 -30.4
H28 144.2 -274.6 116.0

Forces:
C1 -1.723 -1.009 2.049
O2 3.111 0.728 2.077
C3 -6.474 -4.934 -6.155
C4 -2.180 -3.297 -3.133
C5 4.725 -24.706 -0.340
C6 6.503 -1.839 3.576
C7 3.174 -2.109 0.409
N8 -4.971 4.062 5.208
C9 -1.150 0.306 -3.578
O10 1.695 -1.905 2.380
C11 6.291 1.067 -2.461
C12 -2.621 4.034 0.501
N13 2.428 -12.682 -7.489
O14 0.364 -3.826 -1.428
C15 3.618 0.363 3.601
C16 -9.357 38.214 -2.694
H17 -1.188 -0.023 -0.242
H18 0.026 0.397 -1.152
H19 2.172 1.476 -0.467
H20 0.362 1.662 1.097
H21 -2.476 16.511 -2.320
H22 -1.755 -0.881 -1.189
H23 1.444 0.502 -2.801
H24 -4.436 -0.132 3.070
H25 1.658 2.178 2.553
H26 -4.270 10.049 4.324
H27 1.007 2.302 1.121
H28 4.030 -26.504 3.484